Computed isomers (isolated molecules, 298.15 K, ±1 kJ/mol)

**C13H14N2S**

isomer	ΔH relative to the lowest isomer listed (kJ/mol)
C/N=C(\Cc1ccc(N)cc1)c1cccs1	0
C/N=C(/Cc1ccc(N)cc1)c1cccs1	7

**C7H12O3S**

isomer	ΔH relative to the lowest isomer listed (kJ/mol)
COC(=O)[C@@H]1C[C@@H](SC)CO1	0
COC(=O)[C@@H]1C[C@H](SC)CO1	1